**Calculated geometry (isolated molecules, Å, at the energy minimum)**

19
C6H7N3O3
H 1.765 -1.420 2.547
H 0.959 3.702 -1.505
C -0.092 1.889 -1.837
C -0.012 -2.389 2.242
O -0.789 -3.275 2.552
C -0.034 0.175 -0.190
O 0.533 1.245 -0.815
H 0.255 3.523 -3.134
C -0.302 -1.439 1.149
N 0.570 -0.426 0.789
C -1.420 -1.418 0.368
H -1.839 -0.025 -1.228
H 1.719 2.621 -2.662
N 1.180 -2.177 2.848
C 0.763 3.013 -2.324
N -1.238 -0.367 -0.499
H -2.294 -2.041 0.360
O -1.171 1.582 -2.268
H 1.447 -2.773 3.608
SMILES: CC(=O)Oc1nc(C(N)=O)c[nH]1

15
C4H5O5P
P -1.389 -1.223 0.668
H -2.654 -1.450 2.354
O -1.851 -1.863 2.025
O 1.779 0.563 0.587
H 3.379 1.537 -0.301
H 1.523 2.372 -2.127
C 0.137 1.168 -0.818
C 2.325 1.357 -0.387
O -2.425 -0.607 -0.143
O -0.574 -2.380 -0.019
C 1.374 1.746 -1.266
H -1.012 -2.686 -0.819
C 0.471 0.476 0.295
H -0.847 1.250 -1.240
O -0.234 -0.261 1.190
SMILES: 2-phosphonooxyfuran (O=P(O)(O)Oc1ccco1)

26
C7H9N5O4S
H -0.643 2.407 -4.203
C -0.428 2.320 -3.145
C -1.111 -0.511 3.173
C 0.586 -1.313 -0.075
C -0.374 -0.998 1.009
O -0.054 0.966 -2.918
N -2.358 -0.366 2.711
H 1.062 -1.178 -2.136
C 0.272 -0.843 -1.467
O 2.297 1.608 -1.839
O 1.913 -2.464 1.315
H 0.387 2.995 -2.883
H 2.712 -2.981 1.190
N -2.593 -0.515 1.418
C 0.130 0.663 -1.601
H -0.643 1.072 -0.949
H -1.320 2.570 -2.567
C -0.048 -0.840 2.341
O 1.467 1.418 0.160
N 1.667 -1.995 0.028
H 0.959 -0.953 2.705
N 1.421 1.302 -1.058
H -2.139 -0.010 5.129
S -0.850 -0.273 4.882
N -1.637 -0.816 0.571
H -0.677 -1.265 -1.791
SMILES: CO[C@@H](C/C(=N/O)c1cc(S)nnn1)[N+](=O)[O-]

35
C13H20O2
C 1.245 2.399 -0.344
H 0.361 -2.599 0.061
H -1.176 0.953 1.865
H -1.038 2.192 -2.019
H -3.241 -0.757 -0.877
H -2.492 -2.110 -0.008
C 0.674 0.090 -1.273
C 3.029 0.888 -1.219
C -0.450 -0.548 3.224
H 3.393 -0.136 -1.296
H 0.296 2.482 0.182
C -1.851 1.572 -1.639
H 0.861 -3.528 2.295
H 1.122 -0.885 -1.471
C 0.418 -2.545 2.206
H 2.945 1.293 -2.230
H -2.697 2.209 -1.397
C -2.553 -1.597 -0.969
H -2.917 -2.286 -1.725
H 0.343 -2.210 4.328
H -0.684 0.030 4.107
C -0.727 -0.023 1.964
C 0.125 -1.806 3.349
O -1.273 -1.171 -1.410
H 3.777 1.475 -0.686
O -1.490 0.923 -0.431
H 1.138 2.876 -1.321
C 1.681 0.947 -0.507
H -2.143 0.853 -2.404
H 1.997 2.959 0.213
C -0.658 -0.205 -0.578
C 0.143 -2.022 0.950
C -0.430 -0.756 0.820
H 0.466 0.532 -2.250
H 1.805 0.513 0.489
SMILES: COC(CC(C)C)(OC)c1ccccc1

26
C9H16O
C 1.106 -0.940 0.009
C 1.742 -2.021 -0.904
H 2.970 -2.669 0.785
C 0.889 -2.060 1.060
H -1.992 1.325 1.496
C -1.570 1.657 -1.110
H 1.882 -0.260 0.358
H 0.981 -2.472 -1.542
H 1.860 -3.954 0.277
H -3.372 2.448 1.493
O -2.291 2.480 -0.209
H -2.203 0.829 -1.451
H -0.879 -0.843 -0.880
C 1.991 -2.877 0.355
C -0.293 1.116 -0.525
H 0.148 2.816 0.685
H 1.018 -1.802 2.109
H -1.350 2.300 -1.963
H 0.995 2.793 -0.847
H 2.594 -1.730 -1.515
C -2.795 1.753 0.889
C -0.086 -0.206 -0.491
H -0.090 -2.521 0.923
H 1.531 1.738 0.464
H -3.446 0.939 0.554
C 0.657 2.161 -0.022
SMILES: COC/C(C)=C/C1CCC1

26
C9H16O
H -0.716 -0.271 -2.610
C 1.850 1.143 -1.580
H -1.173 -2.625 0.027
H 1.674 -0.110 -3.364
H -2.558 -2.839 1.122
H -2.156 -1.223 0.497
H -0.694 1.459 -2.210
H 0.820 -1.285 2.622
H -0.165 0.913 3.507
C 0.080 0.870 0.318
H 0.766 -1.643 0.891
C 0.206 -1.212 1.724
C -0.815 0.915 2.630
H -1.726 0.386 2.912
H -0.220 1.915 0.265
H 2.866 0.824 -1.358
O -0.939 -2.008 1.991
H 1.751 2.205 -1.354
C -0.148 0.229 1.473
H 1.288 1.580 -3.732
C 1.254 0.811 -2.964
H -1.067 1.945 2.386
C -0.094 0.550 -2.260
C 0.686 0.346 -0.933
H 0.973 -0.701 -0.846
C -1.745 -2.174 0.845
SMILES: COC/C(C)=C\C1CCC1